# Calculated bond lengths and angles (gas phase, atoms numbered as in the SMILES, hydrogens last)

## COC(=O)n1cnc(NC(=O)[C@@]2(NC(C)=O)C[C@@H](C#N)C[C@H]2Cl)n1

{"bond": "C1-O2", "length_angstrom": 1.436}
{"bond": "O2-C3", "length_angstrom": 1.317}
{"bond": "C3=O4", "length_angstrom": 1.201}
{"bond": "C3-N5", "length_angstrom": 1.404}
{"bond": "N5:C6", "length_angstrom": 1.355}
{"bond": "C6:N7", "length_angstrom": 1.306}
{"bond": "N7:C8", "length_angstrom": 1.374}
{"bond": "C8-N9", "length_angstrom": 1.380}
{"bond": "N9-C10", "length_angstrom": 1.368}
{"bond": "C10=O11", "length_angstrom": 1.208}
{"bond": "C10-C12", "length_angstrom": 1.541}
{"bond": "C12-N13", "length_angstrom": 1.467}
{"bond": "N13-C14", "length_angstrom": 1.360}
{"bond": "C14-C15", "length_angstrom": 1.506}
{"bond": "C14=O16", "length_angstrom": 1.223}
{"bond": "C12-C17", "length_angstrom": 1.526}
{"bond": "C17-C18", "length_angstrom": 1.545}
{"bond": "C18-C19", "length_angstrom": 1.461}
{"bond": "C19#N20", "length_angstrom": 1.156}
{"bond": "C18-C21", "length_angstrom": 1.555}
{"bond": "C21-C22", "length_angstrom": 1.525}
{"bond": "C22-Cl23", "length_angstrom": 1.788}
{"bond": "C8:N24", "length_angstrom": 1.314}
{"bond": "N24:N5", "length_angstrom": 1.370}
{"bond": "C22-C12", "length_angstrom": 1.543}
{"bond": "C1-H25", "length_angstrom": 1.086}
{"bond": "C1-H26", "length_angstrom": 1.086}
{"bond": "C1-H27", "length_angstrom": 1.083}
{"bond": "C6-H28", "length_angstrom": 1.075}
{"bond": "N9-H29", "length_angstrom": 1.016}
{"bond": "N13-H30", "length_angstrom": 1.005}
{"bond": "C15-H31", "length_angstrom": 1.087}
{"bond": "C15-H32", "length_angstrom": 1.087}
{"bond": "C15-H33", "length_angstrom": 1.088}
{"bond": "C17-H34", "length_angstrom": 1.086}
{"bond": "C17-H35", "length_angstrom": 1.089}
{"bond": "C18-H36", "length_angstrom": 1.090}
{"bond": "C21-H37", "length_angstrom": 1.086}
{"bond": "C21-H38", "length_angstrom": 1.089}
{"bond": "C22-H39", "length_angstrom": 1.082}

{"angle": "C1-O2-C3", "value_degrees": 113.8}
{"angle": "O2-C3-O4", "value_degrees": 127.4}
{"angle": "O2-C3-N5", "value_degrees": 111.2}
{"angle": "O4-C3-N5", "value_degrees": 121.4}
{"angle": "C3-N5-C6", "value_degrees": 125.4}
{"angle": "C3-N5-N24", "value_degrees": 124.4}
{"angle": "C6-N5-N24", "value_degrees": 110.2}
{"angle": "N5-C6-N7", "value_degrees": 110.3}
{"angle": "C6-N7-C8", "value_degrees": 102.4}
{"angle": "N7-C8-N9", "value_degrees": 118.0}
{"angle": "N7-C8-N24", "value_degrees": 116.2}
{"angle": "N9-C8-N24", "value_degrees": 125.8}
{"angle": "C8-N9-C10", "value_degrees": 126.0}
{"angle": "N9-C10-O11", "value_degrees": 125.1}

## COC(=O)n1cnc(NC(=O)[C@@]2(NC(C)=O)C[C@H](C#N)C[C@@H]2Cl)n1

{"bond": "C1-O2", "length_angstrom": 1.436}
{"bond": "O2-C3", "length_angstrom": 1.317}
{"bond": "C3=O4", "length_angstrom": 1.201}
{"bond": "C3-N5", "length_angstrom": 1.404}
{"bond": "N5:C6", "length_angstrom": 1.356}
{"bond": "C6:N7", "length_angstrom": 1.306}
{"bond": "N7:C8", "length_angstrom": 1.374}
{"bond": "C8-N9", "length_angstrom": 1.380}
{"bond": "N9-C10", "length_angstrom": 1.365}
{"bond": "C10=O11", "length_angstrom": 1.210}
{"bond": "C10-C12", "length_angstrom": 1.542}
{"bond": "C12-N13", "length_angstrom": 1.454}
{"bond": "N13-C14", "length_angstrom": 1.359}
{"bond": "C14-C15", "length_angstrom": 1.501}
{"bond": "C14=O16", "length_angstrom": 1.225}
{"bond": "C12-C17", "length_angstrom": 1.538}
{"bond": "C17-C18", "length_angstrom": 1.544}
{"bond": "C18-C19", "length_angstrom": 1.464}
{"bond": "C19#N20", "length_angstrom": 1.157}
{"bond": "C18-C21", "length_angstrom": 1.554}
{"bond": "C21-C22", "length_angstrom": 1.530}
{"bond": "C22-Cl23", "length_angstrom": 1.781}
{"bond": "C8:N24", "length_angstrom": 1.314}
{"bond": "N24:N5", "length_angstrom": 1.370}
{"bond": "C22-C12", "length_angstrom": 1.532}
{"bond": "C1-H25", "length_angstrom": 1.086}
{"bond": "C1-H26", "length_angstrom": 1.082}
{"bond": "C1-H27", "length_angstrom": 1.086}
{"bond": "C6-H28", "length_angstrom": 1.075}
{"bond": "N9-H29", "length_angstrom": 1.019}
{"bond": "N13-H30", "length_angstrom": 1.007}
{"bond": "C15-H31", "length_angstrom": 1.085}
{"bond": "C15-H32", "length_angstrom": 1.088}
{"bond": "C15-H33", "length_angstrom": 1.090}
{"bond": "C17-H34", "length_angstrom": 1.085}
{"bond": "C17-H35", "length_angstrom": 1.090}
{"bond": "C18-H36", "length_angstrom": 1.088}
{"bond": "C21-H37", "length_angstrom": 1.087}
{"bond": "C21-H38", "length_angstrom": 1.087}
{"bond": "C22-H39", "length_angstrom": 1.085}

{"angle": "C1-O2-C3", "value_degrees": 113.7}
{"angle": "O2-C3-O4", "value_degrees": 127.4}
{"angle": "O2-C3-N5", "value_degrees": 111.2}
{"angle": "O4-C3-N5", "value_degrees": 121.4}
{"angle": "C3-N5-C6", "value_degrees": 125.4}
{"angle": "C3-N5-N24", "value_degrees": 124.4}
{"angle": "C6-N5-N24", "value_degrees": 110.2}
{"angle": "N5-C6-N7", "value_degrees": 110.2}
{"angle": "C6-N7-C8", "value_degrees": 102.4}
{"angle": "N7-C8-N9", "value_degrees": 118.2}
{"angle": "N7-C8-N24", "value_degrees": 116.2}
{"angle": "N9-C8-N24", "value_degrees": 125.6}
{"angle": "C8-N9-C10", "value_degrees": 125.7}
{"angle": "N9-C10-O11", "value_degrees": 125.1}